Bonds broken and formed (calculated, isolated molecules, 298.15 K, bond dissociation enthalpies in kcal/mol, machine-learned potential, ±0.5 kcal/mol):

CCCSCCO + BrBr → OCBr + CCCSCBr
Broken: C-C in CCCSCCO 80.2, Br-Br in BrBr 46.0
Formed: C-Br in OCBr 68.7, C-Br in CCCSCBr 62.6
ΔH = 126.2 - 131.3 = -5.1 kcal/mol

CCCSCN(C)C + [H][H] → CCSCN(C)C + C
Broken: C-C in CCCSCN(C)C 88.3, H-H in [H][H] 104.1
Formed: C-H in CCSCN(C)C 100.1, C-H in C 104.7
ΔH = 192.4 - 204.8 = -12.4 kcal/mol

CCCSCO + BrBr → Br + OCSCCCBr
Broken: H-C in CCCSCO 101.5, Br-Br in BrBr 46.0
Formed: H-Br in Br 87.2, C-Br in OCSCCCBr 71.8
ΔH = 147.5 - 159.0 = -11.5 kcal/mol

CCCSCS(C)(=O)=O + F → CS(=O)(=O)CSCF + CC
Broken: C-C in CCCSCS(C)(=O)=O 83.7, F-H in F 136.3
Formed: C-F in CS(=O)(=O)CSCF 106.0, C-H in CC 101.0
ΔH = 220.0 - 207.0 = 13.0 kcal/mol

CCSCC#N + [H][H] → C + CSCC#N
Broken: C-C in CCSCC#N 84.2, H-H in [H][H] 104.1
Formed: C-H in C 104.7, C-H in CSCC#N 95.4
ΔH = 188.3 - 200.1 = -11.8 kcal/mol

CCSCC1CC1 + OO → OCSCC1CC1 + CO
Broken: C-C in CCSCC1CC1 82.3, O-O in OO 50.1
Formed: C-O in OCSCC1CC1 88.9, C-O in CO 91.8
ΔH = 132.4 - 180.7 = -48.3 kcal/mol